**Computed bond lengths and angles (isolated molecules, atoms numbered as in the SMILES, hydrogens last)**

N[C@H]1S[C@H]2C[C@H](NC[C@H]3CCOCCS3)C[C@H]2[C@H]1CO

bond: length (Å)
N1-C2: 1.464
C2-S3: 1.829
S3-C4: 1.834
C4-C5: 1.542
C5-C6: 1.529
C6-N7: 1.462
N7-C8: 1.450
C8-C9: 1.535
C9-C10: 1.531
C10-C11: 1.526
C11-O12: 1.419
O12-C13: 1.408
C13-C14: 1.522
C14-S15: 1.808
C6-C16: 1.528
C16-C17: 1.534
C17-C18: 1.527
C18-C19: 1.527
C19-O20: 1.412
C18-C2: 1.534
C17-C4: 1.549
S15-C9: 1.818

angle: value (degrees)
N1-C2-S3: 115.3
N1-C2-C18: 114.1
S3-C2-C18: 104.1
C2-S3-C4: 95.3
S3-C4-C5: 114.1
S3-C4-C17: 107.5
C5-C4-C17: 106.2
C4-C5-C6: 105.2
C5-C6-N7: 108.8
C5-C6-C16: 102.2
N7-C6-C16: 110.7
C6-N7-C8: 115.6
N7-C8-C9: 116.7
C8-C9-C10: 109.4

N[C@H]1S[C@H]2C[C@@H](O)CCC[C@@H]2[C@@H]1S

bond: length (Å)
N1-C2: 1.461
C2-S3: 1.817
S3-C4: 1.836
C4-C5: 1.525
C5-C6: 1.527
C6-O7: 1.427
C6-C8: 1.526
C8-C9: 1.528
C9-C10: 1.527
C10-C11: 1.521
C11-C12: 1.530
C12-S13: 1.819
C12-C2: 1.531
C11-C4: 1.530

angle: value (degrees)
N1-C2-S3: 110.6
N1-C2-C12: 109.6
S3-C2-C12: 104.4
C2-S3-C4: 95.3
S3-C4-C5: 110.6
S3-C4-C11: 104.9
C5-C4-C11: 113.6
C4-C5-C6: 114.8
C5-C6-O7: 104.5
C5-C6-C8: 115.9
O7-C6-C8: 111.1
C6-C8-C9: 115.9
C8-C9-C10: 112.9
C9-C10-C11: 114.5

N[C@H]1S[C@@H]2C[C@H](O)CCC[C@H]2[C@@H]1S

bond: length (Å)
N1-C2: 1.439
C2-S3: 1.843
S3-C4: 1.833
C4-C5: 1.526
C5-C6: 1.524
C6-O7: 1.424
C6-C8: 1.519
C8-C9: 1.529
C9-C10: 1.529
C10-C11: 1.531
C11-C12: 1.523
C12-S13: 1.814
C12-C2: 1.518
C11-C4: 1.539

angle: value (degrees)
N1-C2-S3: 114.5
N1-C2-C12: 112.1
S3-C2-C12: 103.1
C2-S3-C4: 95.0
S3-C4-C5: 109.7
S3-C4-C11: 106.4
C5-C4-C11: 112.8
C4-C5-C6: 115.6
C5-C6-O7: 109.6
C5-C6-C8: 115.3
O7-C6-C8: 106.2
C6-C8-C9: 112.6
C8-C9-C10: 115.5
C9-C10-C11: 116.0

N[C@H]1S[C@H]2CC[C@H]2[C@H]1CO

bond: length (Å)
N1-C2: 1.456
C2-S3: 1.840
S3-C4: 1.814
C4-C5: 1.544
C5-C6: 1.545
C6-C7: 1.553
C7-C8: 1.518
C8-C9: 1.524
C9-O10: 1.412
C8-C2: 1.541
C7-C4: 1.547

angle: value (degrees)
N1-C2-S3: 116.0
N1-C2-C8: 113.4
S3-C2-C8: 105.8
C2-S3-C4: 96.9
S3-C4-C5: 115.6
S3-C4-C7: 106.2
C5-C4-C7: 89.2
C4-C5-C6: 89.1
C5-C6-C7: 88.9
C6-C7-C8: 120.6
C6-C7-C4: 88.7
C8-C7-C4: 111.9
C7-C8-C9: 112.7
C7-C8-C2: 109.1

N[C@H]1S[C@@H]2CC[C@H]2[C@@H]1CO

bond: length (Å)
N1-C2: 1.444
C2-S3: 1.894
S3-C4: 1.803
C4-C5: 1.544
C5-C6: 1.568
C6-C7: 1.549
C7-C8: 1.507
C8-C9: 1.518
C9-O10: 1.414
C8-C2: 1.554
C7-C4: 1.511

angle: value (degrees)
N1-C2-S3: 115.4
N1-C2-C8: 110.8
S3-C2-C8: 109.0
C2-S3-C4: 89.6
S3-C4-C5: 136.3
S3-C4-C7: 105.0
C5-C4-C7: 87.7
C4-C5-C6: 85.1
C5-C6-C7: 85.5
C6-C7-C8: 138.0
C6-C7-C4: 86.9
C8-C7-C4: 106.1
C7-C8-C9: 117.0
C7-C8-C2: 101.9

N[C@H]1S[C@@H]2CC[C@@H]2[C@H]1CO

bond: length (Å)
N1-C2: 1.458
C2-S3: 1.839
S3-C4: 1.816
C4-C5: 1.548
C5-C6: 1.548
C6-C7: 1.546
C7-C8: 1.525
C8-C9: 1.526
C9-O10: 1.412
C8-C2: 1.532
C7-C4: 1.547

angle: value (degrees)
N1-C2-S3: 114.7
N1-C2-C8: 112.1
S3-C2-C8: 104.2
C2-S3-C4: 92.7
S3-C4-C5: 119.6
S3-C4-C7: 109.5
C5-C4-C7: 89.0
C4-C5-C6: 88.5
C5-C6-C7: 89.1
C6-C7-C8: 114.3
C6-C7-C4: 88.7
C8-C7-C4: 106.3
C7-C8-C9: 114.2
C7-C8-C2: 106.7